Computed conformers (isolated molecules, atoms numbered as in the SMILES, hydrogens last, machine-learned potential, ±0.004 eV):

Nc1ccc(/C=C\CB(O)O)cc1:

conformer,shape,energy above the lowest (eV)
1,H14-N1-C2-C3 26°; C4-C5-C6-C7 36°; C6-C7-C8-B9 -96°; C7-C8-B9-O10 17°; C8-B9-O10-H22 -2°,0.000
2,H14-N1-C2-C3 -26°; C4-C5-C6-C7 -9°; C6-C7-C8-B9 -66°; C7-C8-B9-O10 178°; C8-B9-O10-H22 180°,0.016
3,H14-N1-C2-C3 -27°; C4-C5-C6-C7 127°; C6-C7-C8-B9 -78°; C7-C8-B9-O10 -130°; C8-B9-O10-H22 -178°,0.044

CO[C@H]1CC[C@H]1C#CCN(C)c1nnno1:

conformer,shape,energy above the lowest (eV)
1,C1-O2-C3-C4 -178°; C8-C9-N10-C11 -66°; C9-N10-C12-N13 -158°,0.000
2,C1-O2-C3-C4 -177°; C8-C9-N10-C11 -66°; C9-N10-C12-N13 16°,0.096
3,C1-O2-C3-C4 81°; C8-C9-N10-C11 -61°; C9-N10-C12-N13 16°,0.132
4,C1-O2-C3-C4 72°; C8-C9-N10-C11 -69°; C9-N10-C12-N13 -161°,0.138
5,C1-O2-C3-C4 72°; C8-C9-N10-C11 -66°; C9-N10-C12-N13 -161°,0.141

c1cnc2c(Cc3cccc4n[nH]nc34)cccc2c1:

conformer,shape,energy above the lowest (eV)
1,C4-C5-C6-C7 87°; C5-C6-C7-C8 -96°,0.000
2,C4-C5-C6-C7 -82°; C5-C6-C7-C8 101°,0.003
3,C4-C5-C6-C7 -171°; C5-C6-C7-C8 -103°,0.046

CC(C)[C@]1(C(F)F)C[C@H]2CCCCC[C@H]21:

conformer,shape,energy above the lowest (eV)
1,C1-C2-C4-C5 -71°; C2-C4-C5-F6 -175°,0.000
2,C1-C2-C4-C5 -69°; C2-C4-C5-F6 56°,0.034
3,C1-C2-C4-C5 -63°; C2-C4-C5-F6 -52°,0.040
4,C1-C2-C4-C5 47°; C2-C4-C5-F6 -180°,0.055
5,C1-C2-C4-C5 -71°; C2-C4-C5-F6 67°,0.110

CC(C)[C@]1(C(F)F)C[C@@H]2CCCCC[C@@H]21:

conformer,shape,energy above the lowest (eV)
1,C1-C2-C4-C5 -56°; C2-C4-C5-F6 73°,0.000
2,C1-C2-C4-C5 77°; C2-C4-C5-F6 -61°,0.078
3,C1-C2-C4-C5 -180°; C2-C4-C5-F6 -172°,0.114
4,C1-C2-C4-C5 73°; C2-C4-C5-F6 -54°,0.120
5,C1-C2-C4-C5 178°; C2-C4-C5-F6 78°,0.161

COC(=O)Cc1ccc(C(=O)OC)c2cncnc12:

conformer,shape,energy above the lowest (eV)
1,C1-O2-C3-O4 -1°; O2-C3-C5-C6 -159°; C3-C5-C6-C7 -112°; C8-C9-C10-O11 -163°; C9-C10-O12-C13 -178°,0.000
2,C1-O2-C3-O4 1°; O2-C3-C5-C6 160°; C3-C5-C6-C7 111°; C8-C9-C10-O11 -166°; C9-C10-O12-C13 -178°,0.001
3,C1-O2-C3-O4 -4°; O2-C3-C5-C6 -28°; C3-C5-C6-C7 121°; C8-C9-C10-O11 -161°; C9-C10-O12-C13 -178°,0.022
4,C1-O2-C3-O4 -3°; O2-C3-C5-C6 -27°; C3-C5-C6-C7 118°; C8-C9-C10-O11 -21°; C9-C10-O12-C13 -179°,0.065